**Calculated isomers (isolated molecules, 298.15 K)**

**C12H21NO (±0.2 kcal/mol)**

isomer: ΔH relative to the lowest isomer listed (kcal/mol)
- C1CC[C@H]2[C@H](C1)CN[C@@H]1CCOC[C@@H]21: 11.1
- C1CC[C@H]2[C@@H](C1)CN[C@H]1CCOC[C@H]21: 4.5
- C1CC[C@H]2[C@H](C1)CN[C@H]1CCOC[C@@H]21: 0.0
- C1CC[C@H]2[C@H](C1)CN[C@H]1CCOC[C@H]21: 2.4

**C10H12O3 (±0.6 kcal/mol)**

- CC(=O)C/C=C\OCc1ccco1: 9.5
- OC/C=C\OCOc1ccccc1: 3.1
- COc1ccc(/C=C\OCO)cc1: 0.0
- C=CO[C@H](/C=C\CO)c1ccco1: 29.0
- C=CO[C@H](/C=C/c1ccco1)OC: 26.0
- C#CC[C@H](/C=C\OC(C)=O)OC=C: 39.3
- COCO/C=C\Oc1ccccc1: 14.3
- C=CO[C@H](/C=C\C#CC)C(=O)OC: 39.4
- COc1ccc(CO/C=C\O)cc1: 6.4
- CC(=O)CCO/C=C/c1ccco1: 4.2
- C=CO[C@H](C#CC)/C=C/CC(=O)O: 31.5
- OCCO/C=C\Oc1ccccc1: 9.0

**C7H12F4N2O4 (±0.3 kcal/mol)**

- CO[C@]1(F)CC[C@@H](OC(F)(F)F)N1[C@@H](O)NO: 0.7
- CO[C@]1(F)CC[C@H](OC(F)(F)F)N1[C@@H](O)NO: 0.2
- CO[C@]1(F)CC[C@@H](OC(F)(F)F)N1[C@H](O)NO: 1.5
- CO[C@]1(F)CC[C@H](OC(F)(F)F)N1[C@H](O)NO: 0.0

**C16H19N3OS (±0.3 kcal/mol)**

- OCC[C@H]1C[C@@H](/C=N\c2cc3cnccc3cn2)CCS1: 3.4
- OCC[C@H]1C[C@H](/C=N/c2cc3cnccc3cn2)CCS1: 1.5
- OCC[C@H]1C[C@@H](/C=N/c2cc3cnccc3cn2)CCS1: 0.0
- OCC[C@H]1C[C@H](/C=N\c2cc3cnccc3cn2)CCS1: 4.4